**Length of the C-S bond by substituent, computed (isolated molecules)**

substituent: molecule; length of the C-S bond (Å)
carbamoyl: CC(=O)CNS(=O)(=O)c1cccc(C(N)=O)c1; 1.757
dimethylamino: CC(=O)CNS(=O)(=O)c1cccc(N(C)C)c1; 1.764
amino: CC(=O)CNS(=O)(=O)c1cccc(N)c1; 1.764
methylthio: CSc1cccc(S(=O)(=O)NCC(C)=O)c1; 1.765
tert-butyl: CC(=O)CNS(=O)(=O)c1cccc(C(C)(C)C)c1; 1.765
vinyl: C=Cc1cccc(S(=O)(=O)NCC(C)=O)c1; 1.765
isopropyl: CC(=O)CNS(=O)(=O)c1cccc(C(C)C)c1; 1.765
hydroxymethyl: CC(=O)CNS(=O)(=O)c1cccc(CO)c1; 1.765
cyclopropyl: CC(=O)CNS(=O)(=O)c1cccc(C2CC2)c1; 1.765
methyl: CC(=O)CNS(=O)(=O)c1cccc(C)c1; 1.765
mercapto: CC(=O)CNS(=O)(=O)c1cccc(S)c1; 1.765
H: CC(=O)CNS(=O)(=O)c1ccccc1; 1.766
methoxycarbonyl: COC(=O)c1cccc(S(=O)(=O)NCC(C)=O)c1; 1.766
ethyl: CCc1cccc(S(=O)(=O)NCC(C)=O)c1; 1.766
ethynyl: C#Cc1cccc(S(=O)(=O)NCC(C)=O)c1; 1.766
hydroxy: CC(=O)CNS(=O)(=O)c1cccc(O)c1; 1.766
aminomethyl: CC(=O)CNS(=O)(=O)c1cccc(CN)c1; 1.766
carboxy: CC(=O)CNS(=O)(=O)c1cccc(C(=O)O)c1; 1.766
acetyl: CC(=O)CNS(=O)(=O)c1cccc(C(C)=O)c1; 1.766
chloro: CC(=O)CNS(=O)(=O)c1cccc(Cl)c1; 1.767
acetamido: CC(=O)CNS(=O)(=O)c1cccc(NC(C)=O)c1; 1.767
trifluoromethyl: CC(=O)CNS(=O)(=O)c1cccc(C(F)(F)F)c1; 1.767
methylsulfonyl: CC(=O)CNS(=O)(=O)c1cccc(S(C)(=O)=O)c1; 1.767
formyl: CC(=O)CNS(=O)(=O)c1cccc(C=O)c1; 1.767
fluoro: CC(=O)CNS(=O)(=O)c1cccc(F)c1; 1.767
methoxy: COc1cccc(S(=O)(=O)NCC(C)=O)c1; 1.768
acetoxy: CC(=O)CNS(=O)(=O)c1cccc(OC(C)=O)c1; 1.768
cyano: CC(=O)CNS(=O)(=O)c1cccc(C#N)c1; 1.768
nitro: CC(=O)CNS(=O)(=O)c1cccc([N+](=O)[O-])c1; 1.768
bromo: CC(=O)CNS(=O)(=O)c1cccc(Br)c1; 1.768